Distorted molecules, calculated forces (meV/Å, ±9) and positions (Å). Atoms in the order of the SMILES, hydrogens last

**C[C@@H](O)[C@H](O)c1ccc(N)cc1**

Energy above the relaxed shape: 11518 meV

{"atoms": ["C", "C", "O", "C", "O", "C", "C", "C", "C", "N", "C", "C", "H", "H", "H", "H", "H", "H", "H", "H", "H", "H", "H", "H", "H"],
 "forces": [[1413.0, 578.0, -1014.0], [1323.0, -3810.0, -5506.0], [-5763.0, 2188.0, -200.0], [3198.0, 1507.0, 5237.0], [1172.0, -679.0, -1712.0], [-4165.0, 6168.0, 4927.0], [2245.0, -7054.0, -2999.0], [1167.0, 4094.0, -1921.0], [1417.0, -9402.0, -523.0], [-2939.0, 19744.0, -4381.0], [-22427.0, -8966.0, 30816.0], [25388.0, 4733.0, -34013.0], [-539.0, -2074.0, -265.0], [-1099.0, 258.0, 21.0], [21.0, 1122.0, 1563.0], [250.0, 3750.0, 508.0], [3747.0, -2262.0, 1163.0], [-1169.0, -2820.0, -790.0], [-884.0, 479.0, -53.0], [5.0, 2157.0, -411.0], [-1752.0, 2606.0, 2117.0], [874.0, -3973.0, -783.0], [1550.0, -12774.0, 5179.0], [-807.0, 3216.0, 367.0], [-2224.0, 1215.0, 2672.0]],
 "positions": [[-0.806, 0.713, -2.606], [0.538, 0.114, -2.265], [1.513, 0.433, -3.374], [1.162, 0.543, -1.081], [2.436, -0.131, -0.937], [0.477, 0.015, 0.122], [-0.224, 1.164, 0.966], [-0.983, 0.774, 2.088], [-1.088, -0.427, 2.499], [-1.736, -1.087, 3.553], [-0.354, -1.382, 1.609], [0.295, -1.286, 0.786], [-0.695, 1.872, -2.591], [-1.382, 0.34, -1.779], [-1.084, 0.25, -3.617], [0.432, -1.2, -2.302], [2.294, 0.019, -3.265], [1.404, 1.739, -0.953], [3.052, 0.183, -0.265], [-0.29, 2.069, 0.481], [-1.312, 1.576, 2.594], [-2.147, -0.188, 4.108], [-1.679, -1.851, 3.879], [-0.357, -2.627, 1.894], [1.003, -2.044, 0.039]]}

Bond to hydrogen, length, relaxed length, force on H away from its neighbour:
C1–H13 1.164 1.090 -2119
C1–H14 1.075 1.087 516
C1–H15 1.146 1.087 -1837
C2–H16 1.319 1.097 -3771
O3–H17 0.891 0.961 4480
C4–H18 1.227 1.096 -3062
O5–H19 0.964 0.958 -446
C7–H20 1.029 1.084 2091
C8–H21 1.004 1.082 3724
N10–H22 1.134 1.006 -3851
N10–H23 0.833 1.007 13855
C11–H24 1.277 1.082 -3051
C12–H25 1.278 1.081 -3514

**C#C/C=C(\C(=O)OC)C1CC1**

Energy above the relaxed shape: 278 meV

{"atoms": ["C", "C", "C", "C", "C", "O", "O", "C", "C", "C", "C", "H", "H", "H", "H", "H", "H", "H", "H", "H", "H"],
 "forces": [[-62.0, 512.0, -354.0], [-116.0, 528.0, -622.0], [-1299.0, -2989.0, 201.0], [-242.0, 3423.0, -1622.0], [527.0, 255.0, 148.0], [-406.0, -629.0, -203.0], [277.0, 240.0, 645.0], [378.0, -968.0, -311.0], [-167.0, 32.0, 1416.0], [-1115.0, 181.0, 75.0], [2346.0, -1384.0, -365.0], [50.0, -583.0, 471.0], [898.0, 431.0, 808.0], [-154.0, 39.0, 73.0], [-619.0, 227.0, 458.0], [412.0, 382.0, -452.0], [256.0, -964.0, -193.0], [97.0, -350.0, 25.0], [61.0, 247.0, -137.0], [-56.0, 258.0, -173.0], [-1064.0, 1112.0, 110.0]],
 "positions": [[0.473, 2.976, -1.88], [0.633, 2.108, -1.052], [0.974, 1.189, -0.054], [0.493, -0.111, 0.143], [-0.522, -0.718, -0.784], [-0.636, -1.912, -0.841], [-1.224, 0.145, -1.532], [-2.158, -0.44, -2.432], [0.913, -0.956, 1.233], [1.554, -0.439, 2.479], [0.1, -0.949, 2.536], [0.329, 3.765, -2.605], [1.726, 1.499, 0.61], [-2.623, 0.39, -2.947], [-1.587, -1.055, -3.161], [-2.887, -1.065, -1.88], [1.209, -1.917, 0.917], [2.332, -0.999, 2.956], [1.655, 0.622, 2.615], [-0.057, -1.914, 3.012], [-0.661, -0.249, 2.637]]}

Bond to hydrogen, length, relaxed length, force on H away from its neighbour:
C1–H12 1.081 1.061 -748
C3–H13 1.050 1.083 1281
C8–H14 1.082 1.084 61
C8–H15 1.112 1.086 -744
C8–H16 1.108 1.087 -712
C9–H17 1.054 1.081 1009
C10–H18 1.071 1.079 265
C10–H19 1.074 1.079 232
C11–H20 1.087 1.079 -297
C11–H21 1.039 1.079 1539